Calculated positions (Å), relaxed positions (Å), forces (meV/Å, ±9) and work on the way back, half of force times distance (meV), distorted molecules. Atoms in the order of the SMILES, hydrogens last

## C=C[C@@H]1C[C@@H]1/C=C/CC

23
positions, relaxed positions, forces, work
C -0.943 -1.690 3.369 -0.939 -1.655 3.361 -1183 -955 1282 -24
C -0.788 -0.621 2.598 -0.749 -0.635 2.522 3398 -1192 426 58
C 0.550 -0.077 2.273 0.563 -0.023 2.258 930 2685 -708 84
C 0.666 1.513 1.913 0.658 1.438 1.907 -2452 -5898 -2291 238
C 0.966 0.426 0.831 0.961 0.411 0.852 1169 299 3574 32
C 0.057 0.185 -0.211 0.049 0.228 -0.290 -2835 77 -4824 204
C 0.387 -0.209 -1.491 0.437 -0.181 -1.500 1640 101 414 41
C -0.472 -0.369 -2.752 -0.477 -0.349 -2.673 -2252 688 4886 206
C -0.122 0.524 -3.830 -0.070 0.528 -3.854 2646 -264 -2365 97
H -0.093 -2.116 3.941 -0.111 -2.100 3.899 -688 261 -549 20
H -1.971 -2.133 3.560 -1.923 -2.065 3.532 1515 606 -280 61
H -1.519 -0.227 2.026 -1.604 -0.214 2.005 -2702 1129 -1400 137
H 1.415 -0.429 2.827 1.373 -0.424 2.852 -323 -89 96 8
H -0.281 1.932 1.748 -0.276 1.974 1.807 -930 891 140 21
H 1.413 2.009 2.325 1.474 2.012 2.318 3088 2255 1640 92
H 2.035 0.278 0.607 2.007 0.262 0.619 -679 -41 74 10
H -1.048 0.477 -0.150 -1.002 0.451 -0.129 1526 -474 514 47
H 1.469 -0.404 -1.731 1.489 -0.399 -1.667 -819 146 585 11
H -1.494 -0.121 -2.308 -1.499 -0.117 -2.369 707 -343 -1026 29
H -0.503 -1.397 -2.990 -0.473 -1.395 -2.989 69 -1126 -644 0
H 0.925 0.270 -4.210 0.940 0.287 -4.186 -1145 270 385 -2
H -0.761 0.403 -4.680 -0.744 0.387 -4.699 -472 -25 -481 1
H -0.068 1.552 -3.587 -0.087 1.581 -3.574 -208 1001 550 20

Sum of the work: 1388 meV. Energy above the relaxed shape: 1397 meV

## COC(=O)OCc1ccc(N)cc1

24
positions, relaxed positions, forces, work
C 2.010 -3.823 0.682 2.030 -3.798 0.654 793 910 -1372 39
O 1.445 -2.786 1.470 1.443 -2.782 1.472 -9 -276 600 0
C 0.343 -2.272 0.979 0.324 -2.266 0.966 -1851 70 -2568 34
O -0.193 -2.576 -0.103 -0.184 -2.588 -0.078 1265 300 2217 32
O -0.122 -1.336 1.798 -0.131 -1.352 1.818 135 -337 165 4
C -1.305 -0.650 1.334 -1.303 -0.634 1.365 425 2216 2274 53
C -0.939 0.525 0.471 -0.949 0.499 0.454 -707 -2040 -1683 44
C -0.497 1.717 0.946 -0.499 1.711 0.975 220 371 3247 46
C -0.161 2.765 0.172 -0.152 2.763 0.144 381 1139 -3159 45
C -0.242 2.640 -1.263 -0.251 2.628 -1.244 -30 -491 1493 17
N 0.059 3.709 -2.086 0.034 3.705 -2.082 -170 -247 -726 1
C -0.678 1.417 -1.782 -0.705 1.417 -1.771 -210 141 -189 2
C -1.023 0.378 -0.920 -1.044 0.367 -0.930 -262 -354 -356 6
H 2.931 -4.090 1.168 2.938 -4.090 1.166 130 -195 263 0
H 2.254 -3.384 -0.309 2.254 -3.408 -0.334 -161 -490 500 0
H 1.362 -4.668 0.536 1.354 -4.645 0.560 -384 -188 185 2
H -1.778 -0.266 2.296 -1.749 -0.270 2.286 611 -564 -1140 16
H -1.972 -1.318 0.879 -1.977 -1.336 0.880 -714 -940 -800 10
H -0.402 1.842 2.044 -0.420 1.833 2.048 -113 -103 -694 0
H 0.177 3.716 0.553 0.188 3.701 0.565 13 8 324 2
H 0.330 3.450 -3.030 0.283 3.448 -3.022 -126 124 396 4
H 0.686 4.371 -1.690 0.682 4.371 -1.698 348 406 195 -1
H -0.809 1.298 -2.865 -0.792 1.302 -2.844 171 24 475 6
H -1.377 -0.569 -1.355 -1.375 -0.573 -1.350 247 510 354 0

Sum of the work: 362 meV. Energy above the relaxed shape: 369 meV

## COC(=O)[C@@H](O)/C=C\c1ccc([N+](=O)[O-])cc1

28
positions, relaxed positions, forces, work
C -0.466 3.530 3.329 -0.376 3.414 3.249 11333 -7859 18 965
O -0.316 2.466 2.008 -0.381 2.463 2.172 -3814 -767 3802 437
C -1.406 1.540 2.135 -1.439 1.660 2.146 -2395 4433 4385 330
O -2.472 1.655 2.947 -2.348 1.693 2.938 5745 -515 -3790 363
C -1.380 0.614 1.057 -1.381 0.669 0.999 1788 -1874 -3347 45
O -2.482 -0.225 1.045 -2.519 -0.162 1.056 -3195 1257 3476 118
C -1.339 1.526 -0.228 -1.301 1.382 -0.322 3163 -3529 -6067 599
C -0.664 1.011 -1.562 -0.611 0.949 -1.383 -1817 -4393 11437 1112
C 0.160 -0.367 -1.518 0.169 -0.295 -1.477 -3556 5620 -64 185
C 1.310 -0.264 -2.107 1.376 -0.286 -2.186 4241 -555 -2648 251
C 2.153 -1.345 -2.283 2.147 -1.431 -2.301 3335 -3892 -734 164
C 1.749 -2.512 -1.722 1.685 -2.598 -1.711 -4647 -974 3396 209
N 2.405 -3.775 -1.648 2.492 -3.818 -1.826 9376 6157 -7276 923
O 3.641 -3.719 -2.328 3.552 -3.741 -2.431 -3392 792 2002 39
O 2.108 -4.793 -1.298 2.057 -4.837 -1.309 -4359 -6406 3855 231
C 0.403 -2.550 -0.942 0.482 -2.653 -1.025 12143 -10832 -3249 1172
C -0.202 -1.544 -0.937 -0.278 -1.497 -0.914 -13351 11065 3711 810
H -0.451 2.830 4.251 -0.391 2.895 4.203 -211 1546 -1671 84
H 0.594 3.978 3.086 0.539 3.980 3.130 -2489 -320 1056 91
H -1.221 4.011 3.145 -1.245 4.061 3.178 -7848 5218 -1671 197
H -0.392 -0.091 1.018 -0.476 0.072 1.142 -2063 2000 347 271
H -3.162 0.182 1.894 -3.019 0.117 1.834 2948 -1458 -3363 359
H -1.829 2.457 -0.434 -1.855 2.309 -0.409 -416 360 872 -10
H -0.603 1.551 -2.361 -0.600 1.575 -2.268 219 3239 -4530 -171
H 1.785 0.495 -2.631 1.717 0.634 -2.640 -414 2496 -476 190
H 3.177 -1.552 -2.844 3.086 -1.437 -2.831 -2165 1504 1042 192
H 0.248 -3.477 -0.545 0.151 -3.589 -0.602 -1022 -1975 1205 126
H -1.298 -1.483 -0.338 -1.232 -1.533 -0.408 2859 -342 -1717 163

Sum of the work: 9444 meV. Energy above the relaxed shape: 9837 meV

## CP(C)[C@@H](N)CC(F)(F)F

21
positions, relaxed positions, forces, work
C 1.512 -1.108 1.373 1.475 -1.083 1.342 -948 2850 -3098 101
P 0.859 -1.332 -0.420 0.844 -1.295 -0.369 756 1215 980 42
C -0.348 -2.615 -0.087 -0.365 -2.645 -0.071 -1192 -1093 -2138 9
C -0.341 0.128 -0.505 -0.325 0.154 -0.483 1455 100 780 22
N -1.245 0.140 0.615 -1.289 0.196 0.615 -759 1612 572 62
C 0.456 1.485 -0.487 0.514 1.427 -0.498 2063 -4386 -2491 201
C -0.280 2.598 -0.972 -0.215 2.644 -1.004 896 3864 -2339 155
F -0.728 2.477 -2.242 -0.712 2.457 -2.234 -74 -712 395 8
F 0.526 3.713 -1.035 0.600 3.703 -1.064 441 -482 4 19
F -1.264 3.021 -0.251 -1.249 2.994 -0.220 -2132 -263 1385 9
H 0.690 -0.908 1.988 0.671 -0.840 2.035 -1184 467 980 50
H 1.933 -1.975 1.632 1.955 -2.012 1.647 1822 -3353 1026 90
H 2.244 -0.300 1.408 2.230 -0.299 1.370 -78 -114 21 0
H -0.946 -2.483 0.774 -0.940 -2.501 0.843 -475 305 1153 36
H 0.160 -3.582 0.007 0.178 -3.586 0.010 -186 166 -202 -2
H -1.102 -2.665 -0.970 -1.043 -2.728 -0.922 1366 -116 1225 73
H -0.841 -0.022 -1.432 -0.796 0.047 -1.468 -373 143 -1124 17
H -1.909 -0.605 0.632 -1.903 -0.606 0.571 -147 -673 -247 7
H -1.825 0.986 0.529 -1.876 1.017 0.545 291 -487 343 -12
H 0.884 1.598 0.448 0.868 1.656 0.506 258 702 2055 78
H 1.403 1.365 -1.155 1.378 1.302 -1.152 -1800 254 723 16

Sum of the work: 980 meV. Energy above the relaxed shape: 982 meV